Conformers (calculated, isolated molecules, atoms numbered as in the SMILES, hydrogens last, ±0.1 kcal/mol):

**C#CC[C@@H](C)OC(=O)CCCl**

conformer: shape, energy above the lowest (kcal/mol)
- 1: C2-C3-C4-C5 64°; C3-C4-O6-C7 80°; C4-O6-C7-O8 2°; O6-C7-C9-C10 135°; C7-C9-C10-Cl11 -66°, 0.00
- 2: C2-C3-C4-C5 65°; C3-C4-O6-C7 81°; C4-O6-C7-O8 -1°; O6-C7-C9-C10 -179°; C7-C9-C10-Cl11 180°, 0.16
- 3: C2-C3-C4-C5 -58°; C3-C4-O6-C7 78°; C4-O6-C7-O8 1°; O6-C7-C9-C10 -143°; C7-C9-C10-Cl11 69°, 0.31
- 4: C2-C3-C4-C5 64°; C3-C4-O6-C7 80°; C4-O6-C7-O8 4°; O6-C7-C9-C10 46°; C7-C9-C10-Cl11 60°, 0.34
- 5: C2-C3-C4-C5 64°; C3-C4-O6-C7 156°; C4-O6-C7-O8 -1°; O6-C7-C9-C10 146°; C7-C9-C10-Cl11 -70°, 0.35

**CS(=O)(=O)c1nccc(Br)n1**

- 1: C1-S2-C5-N6 180°, 0.00
- 2: C1-S2-C5-N6 1°, 0.11
- 3: C1-S2-C5-N6 88°, 2.23

16
CS(=O)(=O)c1nccc(Br)n1 conformer 1, 0.00 kcal/mol
C -2.4275 0.0553 0.9702
S -1.2088 1.3036 0.7289
O -1.6766 2.2137 -0.2692
O -0.7787 1.7788 2.0067
C 0.1751 0.4035 0.0101
N 1.2259 1.1564 -0.2663
C 2.2610 0.5063 -0.8024
C 2.2371 -0.8589 -1.0514
C 1.0658 -1.5183 -0.7073
Br 0.9134 -3.3696 -0.9955
N 0.0214 -0.9042 -0.1746
H -2.6945 -0.3827 0.0144
H -2.0521 -0.6938 1.6588
H -3.2714 0.5905 1.4010
H 3.1345 1.0988 -1.0385
H 3.0754 -1.3795 -1.4850

16
CS(=O)(=O)c1nccc(Br)n1 conformer 2, 0.11 kcal/mol
C 0.2302 0.7525 2.5448
S -1.1010 0.2011 1.5327
O -1.5438 -1.0716 2.0098
O -2.0247 1.2784 1.3610
C -0.3185 -0.0808 -0.0638
N 0.9783 0.1439 -0.1683
C 1.4971 -0.0888 -1.3838
C 0.7301 -0.5310 -2.4446
C -0.6250 -0.7228 -2.1805
Br -1.7608 -1.3213 -3.5514
N -1.1654 -0.5034 -0.9999
H 0.9863 -0.0226 2.6042
H 0.6372 1.6727 2.1398
H -0.2277 0.9245 3.5168
H 2.5581 0.0866 -1.4969
H 1.1496 -0.7174 -3.4199

16
CS(=O)(=O)c1nccc(Br)n1 conformer 3, 2.23 kcal/mol
C 1.3423 1.2846 -1.8025
S 1.5844 1.1290 -0.0620
O 1.3313 2.3914 0.5530
O 2.8019 0.4215 0.1701
C 0.2183 0.0239 0.3781
N 0.4679 -1.2717 0.2985
C -0.5522 -2.0683 0.6405
C -1.7822 -1.5718 1.0383
C -1.9070 -0.1866 1.0416
Br -3.5471 0.5984 1.5177
N -0.9200 0.6266 0.7147
H 1.4197 0.2996 -2.2544
H 2.1418 1.9317 -2.1573
H 0.3728 1.7410 -1.9818
H -0.3715 -3.1333 0.5887
H -2.6004 -2.2161 1.3168

**COCCN(C)C(=O)CC=O**

- 1: C1-O2-C3-C4 175°; O2-C3-C4-N5 -65°; C3-C4-N5-C6 95°; C4-N5-C7-O8 4°; N5-C7-C9-C10 -83°, 0.00
- 2: C1-O2-C3-C4 178°; O2-C3-C4-N5 -64°; C3-C4-N5-C6 88°; C4-N5-C7-O8 -5°; N5-C7-C9-C10 80°, 0.09
- 3: C1-O2-C3-C4 178°; O2-C3-C4-N5 -64°; C3-C4-N5-C6 87°; C4-N5-C7-O8 -5°; N5-C7-C9-C10 -179°, 0.54
- 4: C1-O2-C3-C4 178°; O2-C3-C4-N5 57°; C3-C4-N5-C6 64°; C4-N5-C7-O8 158°; N5-C7-C9-C10 94°, 0.60
- 5: C1-O2-C3-C4 -176°; O2-C3-C4-N5 65°; C3-C4-N5-C6 73°; C4-N5-C7-O8 170°; N5-C7-C9-C10 -179°, 0.63

**CC[C@@H](Cl)C1CC1**

- 1: C1-C2-C3-Cl4 62°; C2-C3-C5-C6 86°, 0.00
- 2: C1-C2-C3-Cl4 173°; C2-C3-C5-C6 93°, 0.47
- 3: C1-C2-C3-Cl4 63°; C2-C3-C5-C6 -156°, 0.91
- 4: C1-C2-C3-Cl4 -66°; C2-C3-C5-C6 -164°, 1.39
- 5: C1-C2-C3-Cl4 175°; C2-C3-C5-C6 -151°, 1.44

18
CC[C@@H](Cl)C1CC1 conformer 1, 0.00 kcal/mol
C 1.6842 -0.8541 -1.8850
C 0.3391 -0.4406 -1.3111
C 0.4329 0.3561 -0.0229
Cl 1.3249 1.9002 -0.3173
C -0.9049 0.6697 0.5674
C -1.5311 -0.3584 1.4694
C -1.0165 0.9367 2.0354
H 2.2721 0.0164 -2.1671
H 1.5508 -1.4770 -2.7678
H 2.2581 -1.4258 -1.1548
H -0.2249 0.1439 -2.0403
H -0.2579 -1.3269 -1.0817
H 1.0409 -0.1784 0.7084
H -1.5677 1.2209 -0.0862
H -0.9627 -1.2549 1.6717
H -2.5984 -0.5026 1.4075
H -0.1030 0.9045 2.6111
H -1.7360 1.6701 2.3634

18
CC[C@@H](Cl)C1CC1 conformer 2, 0.47 kcal/mol
C -0.6191 0.7354 -1.8846
C 0.4753 1.3024 -0.9890
C 0.9581 0.2990 0.0451
Cl 2.3841 1.0065 0.9030
C -0.0768 -0.0887 1.0534
C -0.9255 -1.3044 0.7888
C 0.1238 -1.3331 1.8626
H -1.5069 0.4703 -1.3142
H -0.2739 -0.1598 -2.4033
H -0.9066 1.4659 -2.6388
H 0.1182 2.1916 -0.4665
H 1.3278 1.6116 -1.5931
H 1.3454 -0.5945 -0.4456
H -0.5537 0.7468 1.5493
H -0.7329 -1.8587 -0.1179
H -1.9622 -1.2687 1.0861
H -0.1995 -1.3228 2.8915
H 1.0244 -1.8986 1.6732

18
CC[C@@H](Cl)C1CC1 conformer 3, 0.91 kcal/mol
C 2.3931 1.0526 -0.7258
C 1.2076 0.7216 0.1660
C 0.0101 0.1590 -0.5805
Cl 0.4594 -1.4106 -1.3407
C -1.1910 0.0097 0.3181
C -2.3028 -0.9585 0.0551
C -1.3735 -1.1734 1.2210
H 2.7812 0.1580 -1.2077
H 3.1972 1.5032 -0.1466
H 2.1063 1.7581 -1.5063
H 1.4933 0.0112 0.9434
H 0.8632 1.6266 0.6741
H -0.2404 0.8032 -1.4235
H -1.4898 0.9660 0.7303
H -2.1939 -1.6251 -0.7859
H -3.3095 -0.6294 0.2607
H -0.6597 -1.9781 1.1329
H -1.7509 -0.9942 2.2155

18
CC[C@@H](Cl)C1CC1 conformer 4, 1.39 kcal/mol
C 0.3529 -2.0720 0.1216
C -0.6870 -1.3909 -0.7552
C -1.0169 0.0418 -0.3592
Cl -1.8147 0.0562 1.2566
C 0.1806 0.9577 -0.3940
C 0.1920 2.2955 0.2819
C 1.0755 1.1872 0.7868
H 0.5276 -3.0900 -0.2228
H 0.0168 -2.1177 1.1560
H 1.3013 -1.5385 0.0970
H -1.6117 -1.9684 -0.7589
H -0.3323 -1.3529 -1.7893
H -1.7823 0.4296 -1.0295
H 0.6759 0.9143 -1.3571
H -0.6654 2.5513 0.8854
H 0.6548 3.1178 -0.2413
H 2.1366 1.2561 0.6022
H 0.7965 0.7230 1.7198